Computed electron affinities of radicals (isolated molecules, 298.15 K, ±0.5 kcal/mol)

radical,anion,electron affinity (kcal/mol)
[CH2]C(=O)OCSSC,[CH2-]C(=O)OCSSC,50.5
CSSC[S],CSSC[S-],58.8
CSS[CH]S(C)(=O)=O,CSS[CH-]S(C)(=O)=O,62.4
[CH2]S(=O)(=O)CSSC,[CH2-]S(=O)(=O)CSSC,59.5